Distorted molecules: calculated positions (bohr) and forces (hartree/bohr, ±0.00018); atoms in the order of the SMILES, hydrogens last

CC[C@@H](O)[C@@H](O)C=O

Energy above the relaxed shape: 0.0044 hartree

atom x y z Fx Fy Fz
C1 2.282 3.523 1.702 0.0072 -0.0205 -0.0115
C2 1.333 0.816 1.129 0.0030 0.0200 -0.0022
C3 -0.743 0.814 -0.853 -0.0042 -0.0215 0.0095
O4 0.032 1.870 -3.115 -0.0004 0.0166 -0.0148
C5 -1.764 -1.906 -1.397 0.0085 0.0180 0.0019
O6 0.169 -3.314 -2.541 -0.0065 0.0106 -0.0111
C7 -2.629 -3.148 0.978 -0.0107 0.0214 -0.0116
O8 -1.742 -5.081 1.689 0.0162 -0.0340 0.0132
H9 3.052 4.352 0.009 0.0003 0.0040 -0.0069
H10 0.837 4.740 2.407 -0.0129 0.0064 0.0049
H11 3.800 3.479 3.054 0.0047 -0.0017 0.0077
H12 0.619 0.022 2.865 -0.0017 -0.0074 0.0063
H13 2.874 -0.340 0.421 0.0030 -0.0024 0.0027
H14 -2.304 1.942 -0.159 -0.0055 0.0048 -0.0006
H15 1.165 0.760 -3.984 0.0017 -0.0061 0.0030
H16 -3.407 -1.668 -2.638 0.0026 -0.0031 -0.0025
H17 0.467 -4.723 -1.464 0.0023 -0.0119 0.0081
H18 -4.116 -2.219 2.046 -0.0076 0.0068 0.0040

C#C[C@H]1C=C[C@H](C#C)C=C1

Energy above the relaxed shape: 0.0391 hartree

atom x y z Fx Fy Fz
C1 3.488 3.246 -5.696 -0.2280 -0.1025 0.2006
C2 1.698 2.441 -4.120 0.1240 0.0557 -0.1092
C3 -0.262 1.541 -2.369 -0.0001 -0.0005 0.0002
C4 -0.331 -1.302 -2.317 0.0002 -0.0007 -0.0004
C5 -0.113 -2.665 -0.218 0.0001 0.0001 0.0005
C6 0.260 -1.539 2.367 0.0005 0.0000 -0.0004
C7 -1.694 -2.441 4.121 -0.0014 -0.0006 0.0012
C8 -3.310 -3.174 5.551 0.0012 0.0006 -0.0011
C9 0.327 1.304 2.314 0.0001 -0.0002 0.0005
C10 0.109 2.667 0.214 0.0003 0.0012 0.0008
H11 4.745 3.811 -6.800 0.1039 0.0467 -0.0912
H12 -2.073 2.215 -3.114 -0.0003 0.0004 -0.0004
H13 -0.570 -2.236 -4.120 0.0000 0.0001 -0.0001
H14 -0.204 -4.706 -0.312 0.0000 0.0002 -0.0002
H15 2.076 -2.212 3.105 -0.0002 0.0001 -0.0001
H16 -4.735 -3.816 6.808 0.0000 -0.0001 0.0001
H17 0.564 2.238 4.118 -0.0001 -0.0001 -0.0006
H18 0.198 4.708 0.310 -0.0001 -0.0004 -0.0002

C#CCCOC(=O)C=C

Energy above the relaxed shape: 0.0141 hartree

atom x y z Fx Fy Fz
C1 -6.464 -2.502 -3.979 0.0004 0.0002 0.0003
C2 -4.869 -1.280 -2.906 -0.0005 -0.0004 -0.0004
C3 -2.928 0.121 -1.535 -0.0004 -0.0003 0.0006
C4 -1.697 -1.552 0.459 -0.0005 0.0003 -0.0001
O5 0.001 -0.104 1.995 0.0001 -0.0001 0.0000
C6 2.308 0.296 0.997 -0.0002 -0.0001 0.0001
O7 2.960 -0.481 -1.043 -0.0001 0.0002 0.0002
C8 3.888 1.801 2.747 -0.0009 -0.0013 -0.0019
C9 6.246 2.412 2.117 -0.0733 -0.0684 -0.0784
H10 -7.874 -3.557 -4.940 0.0002 0.0001 0.0000
H11 -1.489 0.793 -2.842 0.0004 0.0002 -0.0003
H12 -3.772 1.759 -0.614 0.0001 -0.0001 -0.0001
H13 -3.104 -2.286 1.759 0.0001 0.0000 -0.0001
H14 -0.680 -3.101 -0.426 0.0000 -0.0001 0.0000
H15 3.038 2.360 4.517 0.0003 0.0001 0.0000
H16 7.285 3.379 3.216 0.0759 0.0705 0.0803
H17 7.011 1.809 0.322 -0.0015 -0.0008 -0.0003

C=COCC(=C)c1ccc(C)cc1

Energy above the relaxed shape: 0.0698 hartree

atom x y z Fx Fy Fz
C1 -3.794 -5.321 5.145 -0.0141 -0.1148 0.0496
C2 -3.482 -2.979 5.074 0.0125 0.1409 -0.0166
O3 -3.219 -1.571 2.853 0.0002 0.0243 0.0413
C4 -3.076 -2.814 0.612 0.0297 -0.0695 -0.0066
C5 -2.493 -1.164 -1.555 -0.0506 0.0019 -0.0137
C6 -4.135 -1.110 -3.507 -0.0179 0.0110 -0.0302
C7 -0.404 0.493 -1.423 0.0883 -0.0160 0.0246
C8 -0.217 2.754 -2.696 0.0468 0.0030 0.0117
C9 2.055 4.185 -2.763 -0.0155 -0.0849 0.0587
C10 4.105 3.388 -1.310 0.0242 0.0052 -0.0224
C11 6.563 4.840 -1.339 -0.0276 0.0033 0.0833
C12 4.079 1.132 0.038 -0.1075 -0.0032 -0.0519
C13 1.919 -0.442 -0.084 -0.0260 0.0574 -0.0151
H14 -3.840 -6.584 3.609 0.0000 -0.0054 -0.0199
H15 -3.998 -6.323 6.985 0.0019 0.0144 -0.0148
H16 -3.453 -1.528 6.645 -0.0005 -0.0291 -0.0170
H17 -4.843 -3.839 0.253 0.0039 -0.0025 -0.0020
H18 -1.415 -4.341 0.805 -0.0341 0.0237 -0.0076
H19 -3.797 0.132 -5.265 -0.0031 -0.0232 0.0321
H20 -6.000 -2.153 -3.530 0.0283 0.0100 0.0033
H21 -1.724 3.467 -3.695 -0.0356 0.0130 -0.0193
H22 2.046 5.845 -3.638 0.0043 0.0667 -0.0390
H23 6.629 5.805 0.614 0.0027 -0.0118 -0.0234
H24 8.260 3.796 -1.385 0.0143 -0.0175 -0.0087
H25 6.564 6.353 -2.528 0.0014 0.0365 -0.0419
H26 5.514 0.482 1.020 0.0738 -0.0237 0.0457
H27 1.825 -2.088 1.081 0.0000 -0.0095 -0.0001